## Vibrations (calculated, isolated molecules, harmonic)

### NC[C@H]1CCN=N1, C4H9N3

Frequencies (harmonic, cm-1): 93, 141, 226, 272, 322, 435, 585, 751, 779, 821, 861, 881, 908, 926, 970, 999, 1043, 1091, 1134, 1160, 1199, 1245, 1284, 1320, 1322, 1324, 1381, 1419, 1474, 1500, 1506, 1606, 1663, 3014, 3077, 3080, 3087, 3091, 3125, 3143, 3509, 3597
Zero-point energy: 87.7 kcal/mol
Entropy at 298.15 K (vibrations below 60 cm^-1 counted as 60): 339.7 J/(mol K)
Rotational constants (GHz): 4.377, 2.370, 2.262

### O=[N+]([O-])c1ccc([C@H]2CCN=N2)cc1, C9H9N3O2

Frequencies (harmonic, cm-1): 19, 54, 60, 83, 157, 192, 241, 299, 357, 390, 416, 490, 523, 528, 605, 639, 698, 709, 765, 802, 842, 850, 853, 869, 885, 913, 941, 978, 985, 997, 1012, 1036, 1087, 1121, 1134, 1176, 1199, 1218, 1226, 1275, 1300, 1319, 1330, 1344, 1368, 1387, 1447, 1484, 1504, 1537, 1585, 1598, 1652, 1656, 3041, 3061, 3073, 3133, 3143, 3184, 3199, 3235, 3235
Zero-point energy: 110.7 kcal/mol
Entropy at 298.15 K (vibrations below 60 cm^-1 counted as 60): 449.6 J/(mol K)
Rotational constants (GHz): 2.415, 0.312, 0.292

### BrN1CCN=N1, C2H4BrN3

Frequencies (harmonic, cm-1): 141, 254, 276, 394, 550, 697, 827, 855, 899, 964, 1003, 1082, 1111, 1190, 1245, 1315, 1344, 1486, 1513, 1571, 3043, 3073, 3152, 3159
Zero-point energy: 44.5 kcal/mol
Entropy at 298.15 K (vibrations below 60 cm^-1 counted as 60): 323.8 J/(mol K)
Rotational constants (GHz): 7.855, 1.386, 1.220

### C1CC1[C@H]1CN=NN1, C5H9N3

Frequencies (harmonic, cm-1): 81, 120, 189, 296, 349, 450, 564, 643, 771, 801, 836, 853, 880, 932, 940, 958, 998, 1015, 1037, 1055, 1081, 1090, 1140, 1157, 1203, 1223, 1247, 1272, 1310, 1324, 1393, 1449, 1475, 1484, 1519, 1568, 3064, 3084, 3138, 3142, 3148, 3157, 3231, 3243, 3575
Zero-point energy: 90.8 kcal/mol
Entropy at 298.15 K (vibrations below 60 cm^-1 counted as 60): 349.8 J/(mol K)
Rotational constants (GHz): 5.069, 1.463, 1.283